Bond lengths and angles (computed, isolated molecules, atoms numbered as in the SMILES, hydrogens last)

CC(=O)NCC(=O)NCC=O

bond: length (Å)
C1-C2: 1.507
C2=O3: 1.221
C2-N4: 1.353
N4-C5: 1.434
C5-C6: 1.516
C6=O7: 1.221
C6-N8: 1.348
N8-C9: 1.433
C9-C10: 1.501
C10=O11: 1.207

angle: value (degrees)
C1-C2-O3: 122.4
C1-C2-N4: 115.9
O3-C2-N4: 121.6
C2-N4-C5: 120.7
N4-C5-C6: 108.5
C5-C6-O7: 122.5
C5-C6-N8: 115.0
O7-C6-N8: 122.5
C6-N8-C9: 121.2
N8-C9-C10: 109.8
C9-C10-O11: 123.1

C=C[C@H](F)N/C=C/c1ccco1

bond: length (Å)
C1=C2: 1.329
C2-C3: 1.496
C3-F4: 1.402
C3-N5: 1.409
N5-C6: 1.391
C6=C7: 1.342
C7-C8: 1.443
C8:C9: 1.363
C9:C10: 1.431
C10:C11: 1.354
C11:O12: 1.363
O12:C8: 1.364

angle: value (degrees)
C1-C2-C3: 123.9
C2-C3-F4: 109.4
C2-C3-N5: 110.6
F4-C3-N5: 111.8
C3-N5-C6: 121.5
N5-C6-C7: 125.9
C6-C7-C8: 122.8
C7-C8-C9: 132.0
C7-C8-O12: 118.3
C9-C8-O12: 109.8
C8-C9-C10: 106.5
C9-C10-C11: 106.1
C10-C11-O12: 110.6
C11-O12-C8: 107.0